## Computed conformers (gas phase, atoms numbered as in the SMILES, hydrogens last, ±0.4 kJ/mol)

### OB(O)c1cccc(C(F)F)c1

| conformer | shape | ΔE (kJ/mol) |
| --- | --- | --- |
| 1 | H13-O1-B2-O3 0°; O1-B2-O3-H14 180°; O1-B2-C4-C5 178°; C7-C8-C9-F10 -57° | 0.0 |
| 2 | H13-O1-B2-O3 0°; O1-B2-O3-H14 0°; O1-B2-C4-C5 180°; C7-C8-C9-F10 -50° | 7.1 |
| 3 | H13-O1-B2-O3 0°; O1-B2-O3-H14 0°; O1-B2-C4-C5 -1°; C7-C8-C9-F10 -115° | 8.7 |

### OB(O)c1cccc(C2CCC2)c1

| conformer | shape | ΔE (kJ/mol) |
| --- | --- | --- |
| 1 | H14-O1-B2-O3 0°; O1-B2-O3-H15 -180°; O1-B2-C4-C5 -180°; C7-C8-C9-C10 -130° | 0.0 |
| 2 | H14-O1-B2-O3 0°; O1-B2-O3-H15 180°; O1-B2-C4-C5 179°; C7-C8-C9-C10 -54° | 0.3 |
| 3 | H14-O1-B2-O3 180°; O1-B2-O3-H15 0°; O1-B2-C4-C5 180°; C7-C8-C9-C10 -54° | 0.5 |

### OCCc1cccc(-c2ccc(Cl)cc2)c1

| conformer | shape | ΔE (kJ/mol) |
| --- | --- | --- |
| 1 | H17-O1-C2-C3 60°; O1-C2-C3-C4 -61°; C2-C3-C4-C5 -83°; C7-C8-C9-C10 142° | 0.0 |
| 2 | H17-O1-C2-C3 -61°; O1-C2-C3-C4 62°; C2-C3-C4-C5 -92°; C7-C8-C9-C10 39° | 0.3 |
| 3 | H17-O1-C2-C3 59°; O1-C2-C3-C4 -62°; C2-C3-C4-C5 -81°; C7-C8-C9-C10 38° | 0.3 |
| 4 | H17-O1-C2-C3 58°; O1-C2-C3-C4 -62°; C2-C3-C4-C5 98°; C7-C8-C9-C10 -141° | 0.5 |
| 5 | H17-O1-C2-C3 180°; O1-C2-C3-C4 180°; C2-C3-C4-C5 -87°; C7-C8-C9-C10 -141° | 4.8 |